## Conformers of F[C@@H]1CCCCCN1, calculated (gas phase, atoms numbered as in the SMILES, hydrogens last, from a machine-learned potential, ±0.004 eV)

| conformer | shape | energy above the lowest (eV) |
| --- | --- | --- |
| 1 | differs in other angles | 0.000 |
| 2 | differs in other angles | 0.061 |
| 3 | differs in other angles | 0.136 |
| 4 | differs in other angles | 0.258 |
| 5 | differs in other angles | 0.264 |